## Calculated conformers (gas phase, atoms numbered as in the SMILES, hydrogens last, from a machine-learned potential, ±0.004 eV)

### O=C(c1ccccc1)[C@H](c1cccnn1)C(F)(F)F

conformer: shape | relative energy (eV)
- 1: O1-C2-C3-C4 7°; O1-C2-C9-C10 97°; C2-C9-C10-C11 -56°; C2-C9-C16-F17 -54° | 0.000
- 2: O1-C2-C3-C4 -169°; O1-C2-C9-C10 93°; C2-C9-C10-C11 -57°; C2-C9-C16-F17 -172° | 0.000
- 3: O1-C2-C3-C4 170°; O1-C2-C9-C10 46°; C2-C9-C10-C11 -63°; C2-C9-C16-F17 -60° | 0.043

### O=C(c1ccccc1)[C@H](c1ccon1)[N+](=O)[O-]

- 1: O1-C2-C3-C4 -179°; O1-C2-C9-C10 103°; C2-C9-C10-C11 -51°; C2-C9-N15-O16 -83° | 0.000
- 2: O1-C2-C3-C4 -178°; O1-C2-C9-C10 102°; C2-C9-C10-C11 -54°; C2-C9-N15-O16 97° | 0.000
- 3: O1-C2-C3-C4 11°; O1-C2-C9-C10 0°; C2-C9-C10-C11 -55°; C2-C9-N15-O16 -131° | 0.041

### O=C(c1ccccc1)[C@H]1C[C@H]2C[C@H](/N=N/c3ccsc3)CC[C@H]2O1

- 1: O1-C2-C3-C4 4°; O1-C2-C9-C10 -2°; C12-C13-N14-N15 115°; N14-N15-C16-C17 0°; C10 on C11 axial; N14 on C13 equatorial; O24 on C23 equatorial | 0.000
- 2: O1-C2-C3-C4 -179°; O1-C2-C9-C10 0°; C12-C13-N14-N15 112°; N14-N15-C16-C17 -2°; C10 on C11 axial; N14 on C13 equatorial; O24 on C23 equatorial | 0.001
- 3: O1-C2-C3-C4 4°; O1-C2-C9-C10 -2°; C12-C13-N14-N15 115°; N14-N15-C16-C17 -179°; C10 on C11 axial; N14 on C13 equatorial; O24 on C23 equatorial | 0.047
- 4: O1-C2-C3-C4 -1°; O1-C2-C9-C10 -101°; C12-C13-N14-N15 116°; N14-N15-C16-C17 0°; C10 on C11 axial; N14 on C13 equatorial; O24 on C23 equatorial | 0.063
- 5: O1-C2-C3-C4 6°; O1-C2-C9-C10 -4°; C12-C13-N14-N15 -53°; N14-N15-C16-C17 -178°; C10 on C11 axial; N14 on C13 equatorial; O24 on C23 equatorial | 0.127